Geometry and vibrations, calculated (gas phase, Å, at the energy minimum)

C=C[C@@H]1N[C@@H]1[C@@H]1CO1, C6H9NO:

Harmonic vibrations (cm^-1): 86, 107, 161, 219, 295, 336, 392, 544, 609, 723, 753, 839, 843, 901, 930, 930, 969, 1017, 1032, 1085, 1107, 1130, 1152, 1171, 1180, 1203, 1260, 1279, 1298, 1329, 1375, 1403, 1459, 1484, 1531, 1689, 3118, 3136, 3142, 3147, 3154, 3179, 3217, 3243, 3463
Zero-point energy: 374.6 kJ/mol
Entropy at 298.15 K (vibrations below 60 cm^-1 counted as 60): 362.1 J/(mol K)
Rotational constants (GHz): 4.290, 1.421, 1.218

17
C6H9NO
O -1.4077 -0.1825 -1.2793
H 1.6657 3.3005 -0.1079
C 1.7488 2.3368 0.3717
H 1.8040 -0.0915 1.4309
H -3.1271 -1.3991 -0.9915
C -2.0503 -1.4045 -0.8926
C 1.0836 -0.0206 0.6257
C -1.4056 -0.5478 0.1018
N 1.0252 -1.2472 -0.2058
H 0.7500 -0.9651 -1.1447
H -1.5374 -2.3028 -1.2123
C 0.9927 1.3059 -0.0080
H 2.4687 2.2370 1.1734
H -0.1673 -1.5851 1.5469
H -2.0370 0.0785 0.7226
H 0.2811 1.4193 -0.8167
C -0.0875 -0.9319 0.6857

C=C[C@@H]1N[C@H]1[C@H]1CO1, C6H9NO:

Harmonic vibrations (cm^-1): 81, 94, 170, 203, 279, 303, 449, 477, 619, 670, 782, 855, 890, 898, 923, 930, 977, 1016, 1042, 1060, 1102, 1112, 1154, 1163, 1174, 1193, 1266, 1268, 1298, 1311, 1343, 1417, 1452, 1500, 1533, 1696, 3116, 3137, 3147, 3148, 3151, 3167, 3214, 3243, 3478
Zero-point energy: 373.9 kJ/mol
Entropy at 298.15 K (vibrations below 60 cm^-1 counted as 60): 364.9 J/(mol K)
Rotational constants (GHz): 6.430, 1.074, 1.033

17
C6H9NO
H 2.2942 0.9152 -1.0570
C 0.2057 0.5803 -0.5589
C -0.7796 -1.2759 0.9105
H -1.8778 -2.0152 2.6793
C -1.3478 -1.1744 2.2532
O -1.9970 -0.5641 1.1277
N 0.4022 0.9755 0.8551
H -0.8011 0.6779 -0.9480
C 0.3851 -0.4400 0.5026
H 1.3469 -0.9330 0.5793
H -0.5127 1.2141 1.2294
C 1.2990 0.9119 -1.4860
H -0.9077 -0.4750 2.9530
H 1.9498 1.4170 -3.4240
C 1.1164 1.1918 -2.7758
H 0.1266 1.2032 -3.2126
H -0.9021 -2.2093 0.3721

C=C[C@@H]1N[C@@H]1C=C, C6H9N:

Harmonic vibrations (cm^-1): 92, 98, 204, 247, 324, 366, 471, 593, 643, 741, 806, 852, 920, 931, 953, 964, 971, 1019, 1020, 1048, 1101, 1148, 1183, 1237, 1266, 1312, 1321, 1380, 1425, 1462, 1491, 1691, 1694, 3126, 3141, 3145, 3151, 3164, 3185, 3240, 3251, 3533
Zero-point energy: 358.3 kJ/mol
Entropy at 298.15 K (vibrations below 60 cm^-1 counted as 60): 351.0 J/(mol K)
Rotational constants (GHz): 4.727, 1.842, 1.556

16
C6H9N
C 0.5068 0.0544 2.3772
H -0.3287 -2.8509 -1.9982
H -0.8405 2.1131 0.1795
C -0.4810 0.5329 1.6228
C 0.0292 -1.0426 -0.9773
H 1.2631 1.9952 -0.7636
H -0.4484 0.8797 -1.8524
C -0.2814 1.1934 0.3129
C -0.3923 -1.7732 -2.0093
H -0.8098 -1.3083 -2.8930
H -1.5092 0.4506 1.9558
H 0.4517 -1.5156 -0.1005
N 1.0550 1.1337 -0.2750
H 0.3014 -0.4229 3.3239
C -0.0497 0.4265 -0.9521
H 1.5336 0.1340 2.0493

C=C[C@@H]1N[C@@H]1CC(C)=O, C7H11NO:

Harmonic vibrations (cm^-1): 30, 40, 104, 106, 148, 242, 268, 342, 383, 447, 478, 578, 610, 683, 804, 832, 847, 877, 933, 952, 970, 981, 1018, 1024, 1045, 1109, 1138, 1170, 1194, 1201, 1256, 1280, 1319, 1355, 1397, 1418, 1445, 1458, 1474, 1486, 1492, 1690, 1772, 3036, 3045, 3089, 3116, 3139, 3149, 3163, 3163, 3165, 3248, 3533
Zero-point energy: 444.1 kJ/mol
Entropy at 298.15 K (vibrations below 60 cm^-1 counted as 60): 410.8 J/(mol K)
Rotational constants (GHz): 2.575, 1.079, 0.954

20
C7H11NO
H 2.5364 -1.0449 0.4964
H -3.4454 -1.4463 -0.5237
C 0.9225 1.4415 1.9636
C -1.3659 -0.9753 -0.6708
C -2.8127 -0.5659 -0.5748
N 2.0262 0.7410 -0.6565
H 0.8707 -0.6243 2.3249
H 2.8937 0.5389 -1.1369
H -3.0962 0.0571 -1.4222
C -0.3823 0.1231 -1.0077
H -2.9497 0.0322 0.3273
H 1.3277 -1.1213 -1.5810
H 0.4520 1.7016 2.9006
O -1.0089 -2.1174 -0.4788
H 1.2108 2.2370 1.2910
H -0.6034 0.4773 -2.0189
C 1.1540 0.1691 1.6429
C 1.0437 -0.3221 -0.9090
C 1.7844 -0.2738 0.3794
H -0.5576 0.9725 -0.3456